Deprotonation enthalpies of O=C(O)CC(CO)C1CCC1 (computed, gas phase, 298.15 K, from a machine-learned potential, ±0.02 eV)

ion formed	atom	deprotonation enthalpy (eV)
O=C([O-])CC(CO)C1CCC1	O	14.470
O=C(O)[CH-]C(CO)C1CCC1	C	15.491